**Geometry and vibrations, computed (gas phase, Å, at the energy minimum)**

c1ccc2cc3c(cc2c1)CCSC3, C13H12S:

Harmonic vibrations (cm^-1): 64, 84, 130, 178, 227, 281, 320, 345, 399, 408, 427, 484, 517, 526, 565, 626, 648, 674, 719, 754, 762, 763, 782, 823, 856, 870, 897, 908, 919, 938, 972, 984, 995, 1023, 1038, 1118, 1153, 1157, 1172, 1174, 1198, 1203, 1251, 1266, 1272, 1289, 1319, 1348, 1375, 1399, 1424, 1471, 1490, 1492, 1495, 1505, 1543, 1620, 1650, 1686, 3033, 3048, 3059, 3089, 3115, 3117, 3161, 3165, 3173, 3176, 3193, 3206
Zero-point energy: 559.3 kJ/mol
Entropy at 298.15 K (vibrations below 60 cm^-1 counted as 60): 429.4 J/(mol K)
Rotational constants (GHz): 1.725, 0.363, 0.314

26
C13H12S
C -3.7805 -0.2248 0.6408
C -3.3179 -0.8667 1.8111
C -1.9728 -0.9717 2.0558
C -1.0286 -0.4416 1.1426
C 0.3671 -0.5312 1.3696
C 1.2636 -0.0108 0.4726
C 0.8005 0.6158 -0.7178
C -0.5459 0.7129 -0.9552
C -1.4930 0.1986 -0.0346
C -2.8878 0.2944 -0.2611
C 1.8368 1.0808 -1.6977
C 2.7357 -0.0817 -2.1171
S 3.6216 -0.8324 -0.7099
C 2.7420 -0.0608 0.6875
H -4.8428 -0.1457 0.4591
H -4.0301 -1.2751 2.5139
H -1.6144 -1.4637 2.9508
H 0.7208 -1.0166 2.2714
H -0.9033 1.1858 -1.8626
H -3.2380 0.7860 -1.1596
H 1.3543 1.4962 -2.5827
H 2.4533 1.8700 -1.2602
H 2.1325 -0.8539 -2.5919
H 3.4911 0.2551 -2.8243
H 3.1408 0.9424 0.8406
H 2.9951 -0.6612 1.5590

CS(=O)(=O)[C@H](O)C(=O)OCC(F)(F)F, C5H7F3O5S:

Harmonic vibrations (cm^-1): 23, 31, 43, 63, 83, 116, 175, 204, 217, 242, 252, 297, 327, 345, 382, 400, 445, 480, 493, 533, 537, 580, 616, 683, 730, 796, 821, 859, 925, 973, 982, 1011, 1062, 1142, 1180, 1211, 1216, 1229, 1269, 1305, 1333, 1349, 1356, 1387, 1438, 1455, 1456, 1464, 1488, 1813, 3067, 3099, 3112, 3168, 3183, 3196, 3720
Zero-point energy: 367.0 kJ/mol
Entropy at 298.15 K (vibrations below 60 cm^-1 counted as 60): 508.3 J/(mol K)
Rotational constants (GHz): 1.383, 0.305, 0.284

21
C5H7F3O5S
C -3.2954 -1.2976 0.3629
S -1.8868 -0.3182 0.7688
O -1.3962 -0.7228 2.0530
O -2.1841 1.0558 0.5010
C -0.6653 -0.8930 -0.4683
O -0.6815 -2.2760 -0.5398
C 0.6995 -0.4038 -0.0239
O 1.5399 -1.1597 0.3786
O 0.8035 0.9226 -0.1191
C 2.0236 1.4968 0.3362
C 2.8685 1.8684 -0.8610
F 2.2577 2.7594 -1.6396
F 3.1509 0.8030 -1.6102
F 4.0175 2.4025 -0.4432
H -4.0664 -0.9827 1.0626
H -3.5975 -1.0756 -0.6570
H -3.0524 -2.3463 0.4907
H -0.9520 -0.4447 -1.4193
H 0.0700 -2.5856 -0.0146
H 2.5760 0.7988 0.9583
H 1.7705 2.3987 0.8839

C=C(/C=C\CCl)c1ccc([N+](=O)[O-])cc1, C11H10ClNO2:

Harmonic vibrations (cm^-1): 27, 40, 54, 67, 81, 112, 186, 216, 249, 291, 296, 383, 395, 420, 428, 501, 526, 537, 601, 639, 682, 695, 721, 749, 784, 794, 820, 853, 869, 882, 933, 942, 952, 989, 1000, 1004, 1033, 1067, 1117, 1126, 1137, 1195, 1201, 1270, 1292, 1299, 1328, 1343, 1386, 1429, 1438, 1460, 1496, 1534, 1582, 1644, 1648, 1664, 1689, 3101, 3148, 3151, 3165, 3182, 3193, 3202, 3235, 3235, 3246
Zero-point energy: 496.2 kJ/mol
Entropy at 298.15 K (vibrations below 60 cm^-1 counted as 60): 496.6 J/(mol K)
Rotational constants (GHz): 2.015, 0.180, 0.170

25
C11H10ClNO2
C 1.3223 0.2735 1.9397
C 0.2052 0.3017 1.1958
C -1.1362 0.2950 1.8094
C -1.5637 -0.5173 2.7849
C -0.7780 -1.6259 3.3887
Cl -0.1754 -1.1658 5.0216
C 0.2586 0.3695 -0.2829
C -0.7507 -0.2247 -1.0467
C -0.7097 -0.1957 -2.4338
C 0.3515 0.4466 -3.0495
N 0.4028 0.4861 -4.5154
O -0.4946 -0.0731 -5.1285
O 1.3404 1.0745 -5.0335
C 1.3631 1.0613 -2.3264
C 1.3064 1.0218 -0.9425
H 1.2732 0.2719 3.0192
H 2.3008 0.2542 1.4808
H -1.8405 1.0159 1.4086
H -2.5674 -0.3809 3.1669
H -1.3926 -2.5069 3.5446
H 0.0942 -1.8794 2.7965
H -1.5680 -0.7281 -0.5495
H -1.4760 -0.6589 -3.0346
H 2.1622 1.5640 -2.8475
H 2.0718 1.5205 -0.3658